Computed conformers (isolated molecules, atoms numbered as in the SMILES, hydrogens last, ±0.4 kJ/mol)

CC(=O)[C@@H]1CC[C@H](C2CC2)C1:

{"conformer": "1", "shape": "C1-C2-C4-C5 -171°; C6-C7-C8-C9 156°", "energy_above_the_lowest_kj_per_mol": 0.0}
{"conformer": "2", "shape": "C1-C2-C4-C5 -87°; C6-C7-C8-C9 85°", "energy_above_the_lowest_kj_per_mol": 0.0}
{"conformer": "3", "shape": "C1-C2-C4-C5 -161°; C6-C7-C8-C9 158°", "energy_above_the_lowest_kj_per_mol": 0.6}
{"conformer": "4", "shape": "C1-C2-C4-C5 -85°; C6-C7-C8-C9 83°", "energy_above_the_lowest_kj_per_mol": 1.1}
{"conformer": "5", "shape": "C1-C2-C4-C5 -73°; C6-C7-C8-C9 153°", "energy_above_the_lowest_kj_per_mol": 2.4}

C=C(C)[C@@H]1CC[C@H](CC)C1=O:

{"conformer": "1", "shape": "C1-C2-C4-C5 9°; C6-C7-C8-C9 65°", "energy_above_the_lowest_kj_per_mol": 0.0}
{"conformer": "2", "shape": "C1-C2-C4-C5 10°; C6-C7-C8-C9 -59°", "energy_above_the_lowest_kj_per_mol": 0.9}
{"conformer": "3", "shape": "C1-C2-C4-C5 -115°; C6-C7-C8-C9 73°", "energy_above_the_lowest_kj_per_mol": 2.8}
{"conformer": "4", "shape": "C1-C2-C4-C5 10°; C6-C7-C8-C9 74°", "energy_above_the_lowest_kj_per_mol": 3.7}
{"conformer": "5", "shape": "C1-C2-C4-C5 -116°; C6-C7-C8-C9 175°", "energy_above_the_lowest_kj_per_mol": 3.8}

COC/C=C/CC(=O)O:

{"conformer": "1", "shape": "C1-O2-C3-C4 -72°; O2-C3-C4-C5 118°; C4-C5-C6-C7 126°; C5-C6-C7-O8 8°; C6-C7-O9-H19 -179°", "energy_above_the_lowest_kj_per_mol": 0.0}
{"conformer": "2", "shape": "C1-O2-C3-C4 70°; O2-C3-C4-C5 -123°; C4-C5-C6-C7 127°; C5-C6-C7-O8 12°; C6-C7-O9-H19 -179°", "energy_above_the_lowest_kj_per_mol": 1.1}
{"conformer": "3", "shape": "C1-O2-C3-C4 -178°; O2-C3-C4-C5 -127°; C4-C5-C6-C7 126°; C5-C6-C7-O8 8°; C6-C7-O9-H19 -179°", "energy_above_the_lowest_kj_per_mol": 1.6}
{"conformer": "4", "shape": "C1-O2-C3-C4 177°; O2-C3-C4-C5 126°; C4-C5-C6-C7 132°; C5-C6-C7-O8 17°; C6-C7-O9-H19 -178°", "energy_above_the_lowest_kj_per_mol": 2.2}
{"conformer": "5", "shape": "C1-O2-C3-C4 178°; O2-C3-C4-C5 -4°; C4-C5-C6-C7 124°; C5-C6-C7-O8 7°; C6-C7-O9-H19 -179°", "energy_above_the_lowest_kj_per_mol": 2.4}

COC/C=C\CC(=O)O:

{"conformer": "1", "shape": "C1-O2-C3-C4 179°; O2-C3-C4-C5 -66°; C4-C5-C6-C7 103°; C5-C6-C7-O8 113°; C6-C7-O9-H19 1°; hydrogen bond O9-H···O2 1.78 Å", "energy_above_the_lowest_kj_per_mol": 0.0}
{"conformer": "2", "shape": "C1-O2-C3-C4 72°; O2-C3-C4-C5 68°; C4-C5-C6-C7 -101°; C5-C6-C7-O8 -107°; C6-C7-O9-H19 -1°; hydrogen bond O9-H···O2 1.78 Å", "energy_above_the_lowest_kj_per_mol": 2.6}
{"conformer": "3", "shape": "C1-O2-C3-C4 -72°; O2-C3-C4-C5 111°; C4-C5-C6-C7 -117°; C5-C6-C7-O8 7°; C6-C7-O9-H19 -179°", "energy_above_the_lowest_kj_per_mol": 6.8}
{"conformer": "4", "shape": "C1-O2-C3-C4 176°; O2-C3-C4-C5 126°; C4-C5-C6-C7 125°; C5-C6-C7-O8 7°; C6-C7-O9-H19 -179°", "energy_above_the_lowest_kj_per_mol": 9.1}

CS[C@@H]1C=CCC[C@@H]1OC(F)(F)F:

{"conformer": "1", "shape": "C1-S2-C3-C4 -155°; C7-C8-O9-C10 137°; C8-O9-C10-F11 57°", "energy_above_the_lowest_kj_per_mol": 0.0}
{"conformer": "2", "shape": "C1-S2-C3-C4 -153°; C7-C8-O9-C10 66°; C8-O9-C10-F11 41°", "energy_above_the_lowest_kj_per_mol": 5.0}
{"conformer": "3", "shape": "C1-S2-C3-C4 51°; C7-C8-O9-C10 101°; C8-O9-C10-F11 -177°", "energy_above_the_lowest_kj_per_mol": 6.1}
{"conformer": "4", "shape": "C1-S2-C3-C4 -165°; C7-C8-O9-C10 105°; C8-O9-C10-F11 -178°", "energy_above_the_lowest_kj_per_mol": 8.7}
{"conformer": "5", "shape": "C1-S2-C3-C4 55°; C7-C8-O9-C10 144°; C8-O9-C10-F11 -64°", "energy_above_the_lowest_kj_per_mol": 10.0}

CS[C@@H]1C=CCC[C@H]1OC(F)(F)F:

{"conformer": "1", "shape": "C1-S2-C3-C4 -157°; C7-C8-O9-C10 -135°; C8-O9-C10-F11 -177°", "energy_above_the_lowest_kj_per_mol": 0.0}
{"conformer": "2", "shape": "C1-S2-C3-C4 61°; C7-C8-O9-C10 -103°; C8-O9-C10-F11 178°", "energy_above_the_lowest_kj_per_mol": 3.7}
{"conformer": "3", "shape": "C1-S2-C3-C4 -156°; C7-C8-O9-C10 -173°; C8-O9-C10-F11 37°", "energy_above_the_lowest_kj_per_mol": 4.9}
{"conformer": "4", "shape": "C1-S2-C3-C4 -154°; C7-C8-O9-C10 -100°; C8-O9-C10-F11 -64°", "energy_above_the_lowest_kj_per_mol": 5.8}